**House of single atoms of Ca and F, Ca8F8, calculated**

Start (Å):
F (-4.49, -0.08, -0.04); Ca (-2.31, -0.03, -0.02); F (-0.36, -0.09, 0.06); Ca (1.79, -0.07, -0.16); F (4.03, -0.06, -0.03); Ca (4.62, 1.46, 0.01); F (4.48, 3.66, -0.07); Ca (4.39, 5.72, 0.03); F (3.22, 7.32, 0.02); Ca (1.81, 8.80, -0.01); F (0.23, 10.28, -0.00); Ca (-1.36, 9.14, -0.02); F (-2.71, 7.68, -0.01); Ca (-4.35, 6.19, 0.02); F (-4.45, 4.27, -0.07); Ca (-4.52, 2.08, 0.06)

Relaxed: Ca8F8
Energy released: 139 kcal/mol, ±2%

---

**Ladder of single atoms of H and N, H8N8**

Start (Å):
H -0.06 0.82 0.06
N -0.11 1.77 -0.11
H 0.03 2.57 0.09
N 0.14 3.37 0.02
H 0.03 4.21 -0.07
N -0.01 5.09 0.01
H 1.79 -0.07 0.01
N 1.82 0.82 0.04
H 1.73 1.73 0.03
N 1.68 2.54 -0.02
H 1.74 3.35 -0.01
N 1.80 4.15 0.05
H 1.75 5.06 -0.10
N 0.88 1.01 0.03
H 0.84 2.67 0.09
N 0.87 4.30 -0.03

Relaxed: H5N5 and H3N3
Energy released: 8343 kJ/mol, ±2%

Relaxed positions (Å):
H (-1.48, 0.93, -0.62); N (-0.53, 1.07, -0.33); H (-0.19, 1.96, 0.07); N (0.81, 3.40, 0.81); H (-0.95, 4.69, 0.58); N (-0.32, 5.17, -0.06); H (1.99, -0.55, -0.53); N (1.49, 0.30, -0.27); H (2.11, 1.89, 0.41); N (2.16, 2.88, 0.73); H (2.64, 3.51, 0.03); N (1.87, 4.85, -0.63); H (1.63, 5.70, -1.14); N (0.28, 0.09, -0.59); H (2.62, 2.96, 1.64); N (0.78, 4.52, 0.02)

---

**Spider of single atoms of B and N, B22N16**

Start (Å):
B (1.09, 1.44, 0.05); B (-0.49, 1.56, 0.04); B (-1.46, 0.73, -0.05); B (-1.38, -0.66, 0.06); B (-0.42, -1.51, -0.01); B (1.02, -1.42, 0.00); N (3.10, 1.30, 0.83); N (4.47, 1.83, 1.36); N (5.57, 2.32, 0.18); N (6.38, 2.85, -1.25); B (1.22, 3.20, 0.88); B (1.83, 4.38, 1.31); B (2.28, 5.49, 0.14); B (2.69, 6.52, -1.26); N (-1.35, 3.02, 0.84); N (-1.86, 4.36, 1.51); N (-2.28, 5.46, 0.16); N (-2.70, 6.48, -1.11); B (-3.13, 1.23, 0.81); B (-4.44, 1.71, 1.40); B (-5.47, 2.17, 0.07); B (-6.49, 2.64, -1.17); N (-3.14, -1.36, 0.85); N (-4.39, -1.82, 1.38); N (-5.49, -2.21, 0.20); N (-6.50, -2.80, -1.08); B (-1.19, -3.24, 0.84); B (-1.81, -4.40, 1.46); B (-2.15, -5.45, 0.10); B (-2.66, -6.48, -1.11); N (1.31, -3.09, 0.78); N (1.86, -4.47, 1.48); N (2.27, -5.43, 0.07); N (2.71, -6.38, -1.29); B (3.04, -1.20, 0.81); B (4.39, -1.73, 1.42); B (5.38, -2.24, 0.15); B (6.50, -2.59, -1.15)

Relaxed: B22 and 8 N2 (nitrogen)
Energy released: 7713 kJ/mol, ±2%

Relaxed positions (Å):
B 0.47 3.50 -0.97
B -0.62 2.43 -0.69
B -1.67 1.46 -0.16
B -1.31 0.24 0.97
B -0.58 -1.16 0.59
B 0.72 -2.05 0.95
N 1.78 1.23 2.06
N 2.61 1.34 2.78
N 3.92 1.74 -0.57
N 4.64 1.57 -1.37
B 1.55 4.62 -1.16
B 2.64 5.71 -1.28
B 3.76 6.74 -1.35
B 4.94 7.73 -1.41
N -2.69 5.07 0.36
N -2.81 5.78 1.19
N -3.19 7.57 -1.96
N -3.40 8.43 -2.60
B -2.19 0.56 2.33
B -3.34 0.68 3.35
B -3.90 0.96 1.96
B -2.98 1.21 0.73
N -4.81 -2.40 1.02
N -5.43 -2.68 1.89
N -7.64 -3.41 -0.87
N -8.41 -3.77 -1.56
B -0.20 -3.13 1.82
B -1.05 -4.34 2.25
B -1.51 -4.02 0.83
B -1.23 -2.61 0.26
N 2.30 -5.61 1.69
N 2.85 -6.30 2.34
N 3.60 -7.79 -0.82
N 4.00 -8.39 -1.65
B 2.22 -2.33 0.43
B 3.67 -2.58 -0.05
B 5.09 -2.79 -0.54
B 6.52 -2.99 -1.08

---

**Tree of single atoms of O and Si, Si8O4**

Start (Å):
Si (0.12, 0.06, 0.08); Si (-0.11, 1.76, 0.06); Si (-0.05, 3.58, 0.05); Si (0.02, 5.28, -0.03); Si (-0.06, 7.19, -0.03); Si (0.02, 9.02, -0.09); O (-3.91, 3.84, -0.01); O (-1.87, 3.06, -0.03); O (1.88, 3.22, 0.04); O (3.80, 3.89, 0.08); Si (-2.59, 6.99, -0.06); Si (2.48, 7.04, 0.02)

Relaxed: Si8O4
Energy released: 658 kcal/mol, ±2%